A distorted molecule: calculated positions (Å), displacements from the relaxed shape (Å), forces (eV/Å, ±0.009) and work on the way back, half of force times distance (eV); atoms in the order of the SMILES, hydrogens last

## CCCNC(=O)[C@H](N)[Si](C)(C)C

| atom | x (Å) | y (Å) | z (Å) | dx (Å) | dy (Å) | dz (Å) | Fx (eV/Å) | Fy (eV/Å) | Fz (eV/Å) | work (eV) |
| --- | --- | --- | --- | --- | --- | --- | --- | --- | --- | --- |
| C1 | 2.909 | 1.827 | -0.393 | 0.000 | 0.000 | 0.000 | -0.041 | -0.032 | 0.012 | 0.000 |
| C2 | 1.682 | 2.547 | -0.932 | 0.000 | 0.000 | 0.000 | 0.020 | 0.030 | -0.008 | 0.000 |
| C3 | 0.667 | 2.880 | 0.155 | 0.000 | 0.000 | 0.000 | -0.033 | -0.120 | 0.019 | 0.000 |
| N4 | 0.092 | 1.704 | 0.776 | 0.000 | 0.000 | 0.000 | 0.689 | 0.148 | 0.692 | 0.000 |
| C5 | -0.960 | 1.062 | 0.227 | 0.000 | 0.000 | 0.000 | 3.784 | -2.810 | 7.142 | 0.000 |
| O6 | -1.476 | 1.409 | -0.714 | 0.045 | -0.030 | 0.082 | -4.597 | 2.995 | -8.224 | 0.486 |
| C7 | -1.399 | -0.200 | 0.937 | 0.000 | 0.000 | 0.000 | 0.142 | -0.286 | 0.326 | 0.000 |
| N8 | -0.785 | -0.329 | 2.265 | 0.000 | 0.000 | 0.000 | -0.023 | -0.058 | 0.021 | 0.000 |
| Si9 | -0.951 | -1.672 | -0.193 | 0.000 | 0.000 | 0.000 | -0.005 | 0.022 | 0.135 | 0.000 |
| C10 | -2.153 | -1.728 | -1.609 | 0.000 | 0.000 | 0.000 | 0.004 | 0.004 | -0.013 | 0.000 |
| C11 | 0.799 | -1.465 | -0.801 | 0.000 | 0.000 | 0.000 | 0.014 | -0.013 | -0.011 | 0.000 |
| C12 | -1.078 | -3.229 | 0.839 | 0.000 | 0.000 | 0.000 | -0.029 | -0.033 | -0.038 | 0.000 |
| H13 | 3.430 | 2.440 | 0.343 | 0.000 | 0.000 | 0.000 | 0.003 | 0.012 | 0.002 | 0.000 |
| H14 | 2.631 | 0.888 | 0.088 | 0.000 | 0.000 | 0.000 | 0.004 | 0.026 | -0.012 | 0.000 |
| H15 | 3.612 | 1.591 | -1.190 | 0.000 | 0.000 | 0.000 | 0.012 | 0.000 | -0.010 | 0.000 |
| H16 | 1.980 | 3.479 | -1.417 | 0.000 | 0.000 | 0.000 | 0.009 | -0.006 | -0.007 | 0.000 |
| H17 | 1.183 | 1.941 | -1.690 | 0.000 | 0.000 | 0.000 | 0.011 | 0.000 | 0.001 | 0.000 |
| H18 | -0.153 | 3.456 | -0.269 | 0.000 | 0.000 | 0.000 | 0.012 | 0.031 | -0.002 | 0.000 |
| H19 | 1.138 | 3.476 | 0.938 | 0.000 | 0.000 | 0.000 | -0.004 | 0.024 | -0.002 | 0.000 |
| H20 | 0.512 | 1.264 | 1.577 | 0.000 | 0.000 | 0.000 | 0.040 | 0.067 | -0.029 | 0.000 |
| H21 | -2.494 | -0.153 | 0.964 | 0.000 | 0.000 | 0.000 | -0.022 | 0.015 | 0.003 | 0.000 |
| H22 | -1.271 | 0.245 | 2.943 | 0.000 | 0.000 | 0.000 | 0.005 | -0.006 | -0.005 | 0.000 |
| H23 | -0.837 | -1.280 | 2.600 | 0.000 | 0.000 | 0.000 | -0.004 | -0.030 | 0.035 | 0.000 |
| H24 | -2.143 | -0.777 | -2.141 | 0.000 | 0.000 | 0.000 | -0.006 | -0.013 | -0.012 | 0.000 |
| H25 | -1.897 | -2.527 | -2.306 | 0.000 | 0.000 | 0.000 | -0.002 | 0.010 | -0.012 | 0.000 |
| H26 | -3.170 | -1.903 | -1.255 | 0.000 | 0.000 | 0.000 | -0.005 | 0.000 | 0.003 | 0.000 |
| H27 | 0.897 | -0.566 | -1.410 | 0.000 | 0.000 | 0.000 | 0.010 | 0.005 | 0.000 | 0.000 |
| H28 | 1.500 | -1.389 | 0.032 | 0.000 | 0.000 | 0.000 | -0.016 | 0.005 | -0.009 | 0.000 |
| H29 | 1.096 | -2.319 | -1.412 | 0.000 | 0.000 | 0.000 | 0.006 | -0.004 | -0.008 | 0.000 |
| H30 | -0.936 | -4.106 | 0.205 | 0.000 | 0.000 | 0.000 | 0.001 | 0.007 | 0.013 | 0.000 |
| H31 | -0.318 | -3.271 | 1.620 | 0.000 | 0.000 | 0.000 | 0.001 | 0.006 | 0.006 | 0.000 |
| H32 | -2.060 | -3.322 | 1.309 | 0.000 | 0.000 | 0.000 | 0.022 | 0.006 | -0.006 | 0.000 |

Sum of the work: 0.486 eV. Energy above the relaxed shape: 0.434 eV